## Vibrations of FC(F)(F)[C@@H]1C[C@H]1[SiH3], C4H7F3Si (calculated, isolated molecules, harmonic)

Harmonic vibrations (cm^-1): 63, 105, 131, 164, 237, 278, 373, 423, 533, 568, 622, 632, 678, 742, 804, 902, 934, 950, 961, 964, 983, 1016, 1086, 1121, 1127, 1185, 1196, 1230, 1288, 1306, 1461, 1510, 2243, 2259, 2262, 3151, 3164, 3182, 3245
Zero-point energy: 64.4 kcal/mol
Entropy at 298.15 K (vibrations below 60 cm^-1 counted as 60): 385.8 J/(mol K)
Rotational constants (GHz): 3.451, 0.925, 0.867